## Computed isomers (gas phase, 298.15 K, from a machine-learned potential, ±0.9 kJ/mol)

### C5H12N2O3S

isomer                           relative enthalpy (kJ/mol)
CO[C@@H]1C[C@@H](S(N)(=O)=O)CN1  0
CO[C@@H]1C[C@H](S(N)(=O)=O)CN1   10

### C9H16O2

isomer                 relative enthalpy (kJ/mol)
CC(C)(C)C/C=C/CC(=O)O  0
CC(C)(C)C/C=C\CC(=O)O  3